Conformers (calculated, isolated molecules, atoms numbered as in the SMILES, hydrogens last, machine-learned potential, ±0.4 kJ/mol):

CP(C)N[C@@H](C(=O)O)c1cccs1

conformer: shape | energy above the lowest (kJ/mol)
1: C1-P2-N4-C5 68°; P2-N4-C5-C6 156°; N4-C5-C6-O7 2°; C5-C6-O8-H22 -180°; N4-C5-C9-C10 136°; hydrogen bond N4-H···O7 2.16 Å | 0.0
2: C1-P2-N4-C5 45°; P2-N4-C5-C6 108°; N4-C5-C6-O7 -170°; C5-C6-O8-H22 -3°; N4-C5-C9-C10 -135° | 1.8
3: C1-P2-N4-C5 -98°; P2-N4-C5-C6 84°; N4-C5-C6-O7 24°; C5-C6-O8-H22 -177°; N4-C5-C9-C10 117° | 3.7
4: C1-P2-N4-C5 65°; P2-N4-C5-C6 84°; N4-C5-C6-O7 28°; C5-C6-O8-H22 -176°; N4-C5-C9-C10 113° | 3.8
5: C1-P2-N4-C5 -166°; P2-N4-C5-C6 153°; N4-C5-C6-O7 161°; C5-C6-O8-H22 5°; N4-C5-C9-C10 109° | 3.9

N#C[C@@](O)(S)Cc1ccncc1

1: C2-C3-O4-H13 71°; C2-C3-S5-H14 175°; C2-C3-C6-C7 -174°; C3-C6-C7-C8 105° | 0.0
2: C2-C3-O4-H13 171°; C2-C3-S5-H14 -52°; C2-C3-C6-C7 178°; C3-C6-C7-C8 96° | 3.1
3: C2-C3-O4-H13 64°; C2-C3-S5-H14 176°; C2-C3-C6-C7 60°; C3-C6-C7-C8 85° | 3.4
4: C2-C3-O4-H13 167°; C2-C3-S5-H14 -61°; C2-C3-C6-C7 -61°; C3-C6-C7-C8 -98° | 6.6
5: C2-C3-O4-H13 161°; C2-C3-S5-H14 -55°; C2-C3-C6-C7 62°; C3-C6-C7-C8 -89° | 7.7